Reaction energies, computed (gas phase, 298.15 K, machine-learned potential, ±2 kJ/mol):

reaction,reaction enthalpy (kJ/mol),Gibbs energy of reaction (kJ/mol)
C=CCCOC=CSC + hydrogen ([H][H]) = CCCCOC=CSC,-128,-91
C=CCCOC=CSC + methane (C) = 1-butene (C=CCC) + COC=CSC,31,18
CCC1COC(C=O)C1 + methane (C) = formaldehyde (C=O) + CCC1COC(C)C1,36,31
CCC1COC(C=O)C1 + hydroxylamine (NO) = CCC1COC(C=NO)C1 + water (O),-55,-48
O=S(=O)(CS)NCCO = C=CNS(=O)(=O)CS + water (O),35,-13
O=S(=O)(CS)NCCO + chlorine (ClCl) = O=S(=O)(NCCO)C(S)Cl + hydrogen chloride (Cl),-97,-96
acetoxycyclopropane (CC(=O)OC1CC1) + chlorine (ClCl) = CC(=O)OC1CC1Cl + hydrogen chloride (Cl),-113,-111
acetoxycyclopropane (CC(=O)OC1CC1) + chlorine (ClCl) = O=C(CCl)OC1CC1 + hydrogen chloride (Cl),-96,-93
O=C(O)c1cccnn1 = c1ccnnc1 + carbon dioxide (O=C=O),-16,-60
O=C(O)c1cccnn1 + methane (C) = Cc1cccnn1 + formic acid (O=CO),33,20
CC1CC2CCCCC12 + chlorine (ClCl) = CC1CC2CCC(Cl)CC12 + hydrogen chloride (Cl),-136,-134
CC1CC2CCCCC12 + hydrogen ([H][H]) = CCC1CCCCC1C,-141,-109
C=CC(=S)CCC(C)=O + chlorine (ClCl) = C=CC(=S)CC(Cl)C(C)=O + hydrogen chloride (Cl),-122,-118
C=CC(=S)CCC(C)=O + water (O) = C=CC(=S)CCC(C)(O)O,-22,30
NC1CCC(S)C1 + chlorine (ClCl) = NC1CC(S)CC1Cl + hydrogen chloride (Cl),-131,-129
NC1CCC(S)C1 + chlorine (ClCl) = NC1CCC(S)C1Cl + hydrogen chloride (Cl),-133,-134
COCC(=O)COC + methane (C) = CCOC + COCC=O,28,18
COCC(=O)COC + hydrogen cyanide (C#N) = COCC(O)(C#N)COC,-63,-16
FC(F)(F)CCBr + ammonia (N) = NCCC(F)(F)F + hydrogen bromide (Br),17,20
FC(F)(F)CCBr + hydrogen chloride (Cl) = FC(F)(F)CCCl + hydrogen bromide (Br),9,9
CN1CC(CO)CC1=O = C=C1CC(=O)N(C)C1 + water (O),36,-12
CN1CC(CO)CC1=O + methane (C) = CC1CC(=O)N(C)C1 + methanol (CO),25,17
C#CCC(=C)C1CC1 + hydrogen ([H][H]) = C#CCC(=C)CCC,-151,-118
C#CCC(=C)C1CC1 + water (O) = C#CCC(C)(O)C1CC1,-64,-15